Geometry and vibrations of S[C@H]1CCC[C@H](S)O1, C5H10OS2, calculated (gas phase, Å, at the energy minimum):

18
C5H10OS2
C 1.3638 -0.5989 0.0690
H 0.7890 -0.1703 -1.9561
H -0.4405 1.8477 -1.5670
H -0.7567 0.2111 1.6517
C -1.0206 -0.3692 0.7616
H -0.2349 -1.9730 -0.4027
C 1.0667 0.3831 -1.0568
C -0.1142 1.2761 -0.7032
H 1.7358 -0.0627 0.9447
S -2.5806 -1.1569 1.1771
H -0.7358 3.1741 0.5578
H -2.6486 -1.9076 0.0713
H 1.9340 0.9974 -1.2960
H 0.2478 -2.0072 1.2936
C 0.0896 -1.3532 0.4374
O -1.2473 0.5231 -0.3243
H 2.1443 -1.2957 -0.2349
S 0.4082 2.4822 0.5766

Vibrational wavenumbers, cm⁻¹: 103, 138, 206, 233, 238, 288, 319, 358, 398, 459, 501, 595, 700, 769, 830, 859, 878, 909, 944, 963, 1026, 1053, 1080, 1103, 1141, 1196, 1223, 1283, 1296, 1313, 1352, 1374, 1375, 1389, 1395, 1478, 1488, 1503, 2700, 2710, 3026, 3039, 3044, 3047, 3095, 3105, 3109, 3118
Zero-point energy: 91.1 kcal/mol
Entropy at 298.15 K (vibrations below 60 cm^-1 counted as 60): 382.0 J/(mol K)
Rotational constants (GHz): 2.260, 1.002, 0.812